Conformers (computed, isolated molecules, atoms numbered as in the SMILES, hydrogens last, machine-learned potential, ±0.4 kJ/mol):

**CC(=O)N[C@H]1CC[C@H](S)[C@H](C2CC2)C1**

conformer	shape	energy above the lowest (kJ/mol)
1	C1-C2-N4-C5 -176°; C2-N4-C5-C6 80°; C7-C8-S9-H25 -66°; C8-C10-C11-C12 163°; N4 on C5 equatorial; S9 on C8 equatorial; C11 on C10 axial	0.0
2	C1-C2-N4-C5 176°; C2-N4-C5-C6 78°; C7-C8-S9-H25 164°; C8-C10-C11-C12 76°; N4 on C5 axial; S9 on C8 axial; C11 on C10 equatorial	0.2
3	C1-C2-N4-C5 176°; C2-N4-C5-C6 78°; C7-C8-S9-H25 52°; C8-C10-C11-C12 78°; N4 on C5 axial; S9 on C8 axial; C11 on C10 equatorial	2.8
4	C1-C2-N4-C5 -179°; C2-N4-C5-C6 -63°; C7-C8-S9-H25 69°; C8-C10-C11-C12 163°; N4 on C5 equatorial; S9 on C8 equatorial; C11 on C10 axial	7.3
5	C1-C2-N4-C5 -178°; C2-N4-C5-C6 163°; C7-C8-S9-H25 49°; C8-C10-C11-C12 -172°; N4 on C5 axial; S9 on C8 axial; C11 on C10 equatorial	8.3

**CC(=O)N[C@H]1CC[C@H](S)[C@@H](C2CC2)C1**

conformer	shape	energy above the lowest (kJ/mol)
1	C1-C2-N4-C5 176°; C2-N4-C5-C6 159°; C7-C8-S9-H25 -179°; C8-C10-C11-C12 -94°; N4 on C5 equatorial; S9 on C8 equatorial; C11 on C10 equatorial	0.0
2	C1-C2-N4-C5 -176°; C2-N4-C5-C6 79°; C7-C8-S9-H25 180°; C8-C10-C11-C12 -93°; N4 on C5 equatorial; S9 on C8 equatorial; C11 on C10 equatorial	0.4
3	C1-C2-N4-C5 -179°; C2-N4-C5-C6 80°; C7-C8-S9-H25 180°; C8-C10-C11-C12 -163°; N4 on C5 equatorial; S9 on C8 equatorial; C11 on C10 equatorial	0.5
4	C1-C2-N4-C5 178°; C2-N4-C5-C6 156°; C7-C8-S9-H25 42°; C8-C10-C11-C12 -93°; N4 on C5 equatorial; S9 on C8 equatorial; C11 on C10 equatorial	0.7
5	C1-C2-N4-C5 -176°; C2-N4-C5-C6 78°; C7-C8-S9-H25 -58°; C8-C10-C11-C12 -164°; N4 on C5 equatorial; S9 on C8 equatorial; C11 on C10 equatorial	4.0

**CC(=O)N[C@H]1CC[C@@H](S)[C@H](C2CC2)C1**

conformer	shape	energy above the lowest (kJ/mol)
1	C1-C2-N4-C5 -178°; C2-N4-C5-C6 159°; C7-C8-S9-H25 -44°; C8-C10-C11-C12 162°; N4 on C5 axial; S9 on C8 equatorial; C11 on C10 equatorial	0.0
2	C1-C2-N4-C5 176°; C2-N4-C5-C6 152°; C7-C8-S9-H25 -174°; C8-C10-C11-C12 82°; N4 on C5 equatorial; S9 on C8 axial; C11 on C10 axial	2.1
3	C1-C2-N4-C5 -177°; C2-N4-C5-C6 79°; C7-C8-S9-H25 60°; C8-C10-C11-C12 82°; N4 on C5 equatorial; S9 on C8 axial; C11 on C10 axial	2.4
4	C1-C2-N4-C5 177°; C2-N4-C5-C6 79°; C7-C8-S9-H25 54°; C8-C10-C11-C12 164°; N4 on C5 axial; S9 on C8 equatorial; C11 on C10 equatorial	4.0
5	C1-C2-N4-C5 -178°; C2-N4-C5-C6 158°; C7-C8-S9-H25 -44°; C8-C10-C11-C12 -74°; N4 on C5 axial; S9 on C8 equatorial; C11 on C10 equatorial	7.4

**CC(=O)N[C@H]1CC[C@@H](S)[C@@H](C2CC2)C1**

conformer	shape	energy above the lowest (kJ/mol)
1	C1-C2-N4-C5 177°; C2-N4-C5-C6 154°; C7-C8-S9-H25 -166°; C8-C10-C11-C12 -146°; N4 on C5 equatorial; S9 on C8 axial; C11 on C10 equatorial	0.0
2	C1-C2-N4-C5 -176°; C2-N4-C5-C6 80°; C7-C8-S9-H25 -53°; C8-C10-C11-C12 -149°; N4 on C5 equatorial; S9 on C8 axial; C11 on C10 equatorial	2.2
3	C1-C2-N4-C5 179°; C2-N4-C5-C6 154°; C7-C8-S9-H25 -59°; C8-C10-C11-C12 -150°; N4 on C5 equatorial; S9 on C8 axial; C11 on C10 equatorial	3.1
4	C1-C2-N4-C5 177°; C2-N4-C5-C6 157°; C7-C8-S9-H25 -49°; C8-C10-C11-C12 99°; N4 on C5 equatorial; S9 on C8 axial; C11 on C10 equatorial	8.0
5	C1-C2-N4-C5 -13°; C2-N4-C5-C6 152°; C7-C8-S9-H25 -165°; C8-C10-C11-C12 -75°; N4 on C5 equatorial; S9 on C8 axial; C11 on C10 equatorial	11.7

**CC(=O)N[C@H]1CC[C@H]([N+](=O)[O-])C[C@H]1C(C)C**

conformer	shape	energy above the lowest (kJ/mol)
1	C1-C2-N4-C5 175°; C2-N4-C5-C6 83°; C7-C8-N9-O10 -135°; C12-C13-C14-C15 -63°; N4 on C5 axial; N9 on C8 axial; C14 on C13 equatorial	0.0
2	C1-C2-N4-C5 -178°; C2-N4-C5-C6 137°; C7-C8-N9-O10 -167°; C12-C13-C14-C15 -84°; N4 on C5 axial; N9 on C8 axial; C14 on C13 equatorial	7.3
3	C1-C2-N4-C5 179°; C2-N4-C5-C6 80°; C7-C8-N9-O10 16°; C12-C13-C14-C15 -80°; N4 on C5 axial; N9 on C8 axial; C14 on C13 equatorial	9.1
4	C1-C2-N4-C5 178°; C2-N4-C5-C6 160°; C7-C8-N9-O10 -47°; C12-C13-C14-C15 -158°; N4 on C5 equatorial; N9 on C8 equatorial; C14 on C13 axial	11.4
5	C1-C2-N4-C5 179°; C2-N4-C5-C6 158°; C7-C8-N9-O10 135°; C12-C13-C14-C15 -75°; N4 on C5 equatorial; N9 on C8 equatorial; C14 on C13 axial	15.3

**CC(=O)N[C@H]1CC[C@H]([N+](=O)[O-])C[C@@H]1C(C)C**

conformer	shape	energy above the lowest (kJ/mol)
1	C1-C2-N4-C5 -177°; C2-N4-C5-C6 126°; C7-C8-N9-O10 127°; C12-C13-C14-C15 -57°; N4 on C5 equatorial; N9 on C8 equatorial; C14 on C13 equatorial	0.0
2	C1-C2-N4-C5 177°; C2-N4-C5-C6 -65°; C7-C8-N9-O10 116°; C12-C13-C14-C15 -61°; N4 on C5 equatorial; N9 on C8 equatorial; C14 on C13 equatorial	4.4
3	C1-C2-N4-C5 -175°; C2-N4-C5-C6 89°; C7-C8-N9-O10 -63°; C12-C13-C14-C15 -80°; N4 on C5 equatorial; N9 on C8 equatorial; C14 on C13 equatorial	6.1
4	C1-C2-N4-C5 -178°; C2-N4-C5-C6 101°; C7-C8-N9-O10 -56°; C12-C13-C14-C15 153°; N4 on C5 equatorial; N9 on C8 equatorial; C14 on C13 equatorial	6.1
5	C1-C2-N4-C5 -178°; C2-N4-C5-C6 -65°; C7-C8-N9-O10 119°; C12-C13-C14-C15 -77°; N4 on C5 equatorial; N9 on C8 equatorial; C14 on C13 equatorial	10.2